**Electron affinities of radicals, calculated (gas phase, 298.15 K, machine-learned potential, ±0.5 kcal/mol)**

radical: anion, electron affinity (kcal/mol)
[CH2]C(=O)c1cnc(C(=O)O)cn1: [CH2-]C(=O)c1cnc(C(=O)O)cn1, 62.8
CC(=O)c1cnc(C([O])=O)cn1: CC(=O)c1cnc(C(=O)[O-])cn1, 93.3